**Conformers, calculated (isolated molecules, atoms numbered as in the SMILES, hydrogens last, ±0.1 kcal/mol)**

**O=C(O)C[C@@H]1C=C[C@@H](c2ccncc2)C=C1**

conformer,shape,relative energy (kcal/mol)
1,O1-C2-O3-H17 -1°; O1-C2-C4-C5 -13°; C2-C4-C5-C6 -67°; C7-C8-C9-C10 59°,0.00
2,O1-C2-O3-H17 -1°; O1-C2-C4-C5 -126°; C2-C4-C5-C6 -176°; C7-C8-C9-C10 -113°,1.01
3,O1-C2-O3-H17 1°; O1-C2-C4-C5 -81°; C2-C4-C5-C6 64°; C7-C8-C9-C10 -118°,1.74
4,O1-C2-O3-H17 0°; O1-C2-C4-C5 0°; C2-C4-C5-C6 63°; C7-C8-C9-C10 -117°,1.77
5,O1-C2-O3-H17 -179°; O1-C2-C4-C5 14°; C2-C4-C5-C6 -169°; C7-C8-C9-C10 65°,4.76

**COC(=O)C/C=N/CC1CC1**

conformer,shape,relative energy (kcal/mol)
1,C1-O2-C3-O4 0°; O2-C3-C5-C6 173°; C3-C5-C6-N7 -125°; C6-N7-C8-C9 -115°; N7-C8-C9-C10 151°,0.00
2,C1-O2-C3-O4 0°; O2-C3-C5-C6 -168°; C3-C5-C6-N7 131°; C6-N7-C8-C9 -116°; N7-C8-C9-C10 156°,0.12
3,C1-O2-C3-O4 0°; O2-C3-C5-C6 -177°; C3-C5-C6-N7 126°; C6-N7-C8-C9 117°; N7-C8-C9-C10 80°,0.46
4,C1-O2-C3-O4 0°; O2-C3-C5-C6 -176°; C3-C5-C6-N7 119°; C6-N7-C8-C9 115°; N7-C8-C9-C10 30°,0.47
5,C1-O2-C3-O4 -1°; O2-C3-C5-C6 172°; C3-C5-C6-N7 -136°; C6-N7-C8-C9 113°; N7-C8-C9-C10 150°,0.59

**COC(=O)C/C=N\CC1CC1**

conformer,shape,relative energy (kcal/mol)
1,C1-O2-C3-O4 0°; O2-C3-C5-C6 180°; C3-C5-C6-N7 175°; C6-N7-C8-C9 179°; N7-C8-C9-C10 -36°,0.00
2,C1-O2-C3-O4 -1°; O2-C3-C5-C6 -101°; C3-C5-C6-N7 112°; C6-N7-C8-C9 -122°; N7-C8-C9-C10 87°,0.38

**O=C(C[SiH3])[C@H](O)c1ccncc1**

conformer,shape,relative energy (kcal/mol)
1,O1-C2-C3-Si4 78°; O1-C2-C5-O6 -1°; C2-C5-O6-H19 4°; C2-C5-C7-C8 -95°; hydrogen bond O6-H···O1 1.95 Å,0.00
2,O1-C2-C3-Si4 -86°; O1-C2-C5-O6 4°; C2-C5-O6-H19 -1°; C2-C5-C7-C8 -101°; hydrogen bond O6-H···O1 1.95 Å,0.70
3,O1-C2-C3-Si4 -98°; O1-C2-C5-O6 -1°; C2-C5-O6-H19 3°; C2-C5-C7-C8 -96°; hydrogen bond O6-H···O1 1.94 Å,0.73
4,O1-C2-C3-Si4 -19°; O1-C2-C5-O6 1°; C2-C5-O6-H19 2°; C2-C5-C7-C8 -96°; hydrogen bond O6-H···O1 1.96 Å,1.79

**CP(C)[C@H]1CCC[C@@](CCS(C)(=O)=O)(C(C)(C)C)C1**

conformer,shape,relative energy (kcal/mol)
1,C1-P2-C4-C5 -43°; C7-C8-C9-C10 35°; C8-C9-C10-S11 179°; C9-C10-S11-C12 178°; C7-C8-C15-C16 166°; P2 on C4 equatorial; C9 on C8 axial; C15 on C8 equatorial,0.00
2,C1-P2-C4-C5 176°; C7-C8-C9-C10 61°; C8-C9-C10-S11 -164°; C9-C10-S11-C12 -179°; C7-C8-C15-C16 -43°; P2 on C4 equatorial; C9 on C8 axial; C15 on C8 equatorial,0.20
3,C1-P2-C4-C5 -50°; C7-C8-C9-C10 60°; C8-C9-C10-S11 -169°; C9-C10-S11-C12 68°; C7-C8-C15-C16 -164°; P2 on C4 equatorial; C9 on C8 axial; C15 on C8 equatorial,0.88
4,C1-P2-C4-C5 165°; C7-C8-C9-C10 -178°; C8-C9-C10-S11 159°; C9-C10-S11-C12 178°; C7-C8-C15-C16 -73°,2.14
5,C1-P2-C4-C5 162°; C7-C8-C9-C10 43°; C8-C9-C10-S11 -160°; C9-C10-S11-C12 -180°; C7-C8-C15-C16 47°,3.02

**C[C@H](CC(=O)[C@]12CC[C@H]1CS2)O[C@H]1CCCNC1**

conformer,shape,relative energy (kcal/mol)
1,C1-C2-C3-C4 180°; C2-C3-C4-O5 -39°; C3-C4-C6-C7 -71°; C1-C2-O12-C13 -112°; C2-O12-C13-C14 73°; O12 on C13 axial,0.00
2,C1-C2-C3-C4 -179°; C2-C3-C4-O5 -43°; C3-C4-C6-C7 -70°; C1-C2-O12-C13 -113°; C2-O12-C13-C14 72°; O12 on C13 equatorial,0.50
3,C1-C2-C3-C4 72°; C2-C3-C4-O5 10°; C3-C4-C6-C7 -65°; C1-C2-O12-C13 -128°; C2-O12-C13-C14 167°; O12 on C13 equatorial,1.81
4,C1-C2-C3-C4 -56°; C2-C3-C4-O5 -14°; C3-C4-C6-C7 152°; C1-C2-O12-C13 -63°; C2-O12-C13-C14 103°; O12 on C13 axial,4.46
5,C1-C2-C3-C4 60°; C2-C3-C4-O5 -105°; C3-C4-C6-C7 139°; C1-C2-O12-C13 -127°; C2-O12-C13-C14 -61°; O12 on C13 equatorial,5.21